Bond lengths and angles, calculated (isolated molecules, atoms numbered as in the SMILES, hydrogens last)

**O=S(=O)(c1ncn[nH]1)[C@@H]1CC[C@H]2CCCC[C@@H]2C1**

| bond | length (Å) |
| --- | --- |
| O1=S2 | 1.428 |
| S2=O3 | 1.437 |
| S2-C4 | 1.766 |
| C4:N5 | 1.317 |
| N5:C6 | 1.359 |
| C6:N7 | 1.325 |
| N7:N8 | 1.344 |
| S2-C9 | 1.777 |
| C9-C10 | 1.528 |
| C10-C11 | 1.526 |
| C11-C12 | 1.524 |
| C12-C13 | 1.525 |
| C13-C14 | 1.525 |
| C14-C15 | 1.525 |
| C15-C16 | 1.524 |
| C16-C17 | 1.525 |
| C17-C18 | 1.526 |
| N8:C4 | 1.340 |
| C18-C9 | 1.523 |
| C17-C12 | 1.531 |
| C6-H19 | 1.075 |
| N8-H20 | 1.006 |
| C9-H21 | 1.094 |
| C10-H22 | 1.089 |
| C10-H23 | 1.093 |
| C11-H24 | 1.095 |
| C11-H25 | 1.092 |
| C12-H26 | 1.099 |
| C13-H27 | 1.092 |
| C13-H28 | 1.096 |
| C14-H29 | 1.094 |
| C14-H30 | 1.091 |
| C15-H31 | 1.094 |
| C15-H32 | 1.091 |
| C16-H33 | 1.095 |
| C16-H34 | 1.092 |
| C17-H35 | 1.099 |
| C18-H36 | 1.093 |
| C18-H37 | 1.093 |

| angle | value (degrees) |
| --- | --- |
| O1-S2-O3 | 120.4 |
| O1-S2-C4 | 109.0 |
| O1-S2-C9 | 109.1 |
| O3-S2-C4 | 104.1 |
| O3-S2-C9 | 110.4 |
| C4-S2-C9 | 102.1 |
| S2-C4-N5 | 127.9 |
| S2-C4-N8 | 121.3 |
| N5-C4-N8 | 110.8 |
| C4-N5-C6 | 102.0 |
| N5-C6-N7 | 115.2 |
| C6-N7-N8 | 102.1 |
| N7-N8-C4 | 110.0 |
| S2-C9-C10 | 108.7 |

**CC#CCC(=O)OCS(C)(=O)=O**

| bond | length (Å) |
| --- | --- |
| C1-C2 | 1.459 |
| C2#C3 | 1.205 |
| C3-C4 | 1.463 |
| C4-C5 | 1.511 |
| C5=O6 | 1.200 |
| C5-O7 | 1.354 |
| O7-C8 | 1.414 |
| C8-S9 | 1.796 |
| S9-C10 | 1.764 |
| S9=O11 | 1.433 |
| S9=O12 | 1.431 |
| C1-H13 | 1.089 |
| C1-H14 | 1.088 |
| C1-H15 | 1.088 |
| C4-H16 | 1.087 |
| C4-H17 | 1.090 |
| C8-H18 | 1.087 |
| C8-H19 | 1.087 |
| C10-H20 | 1.087 |
| C10-H21 | 1.088 |
| C10-H22 | 1.086 |

| angle | value (degrees) |
| --- | --- |
| C1-C2-C3 | 179.1 |
| C2-C3-C4 | 175.8 |
| C3-C4-C5 | 108.7 |
| C4-C5-O6 | 125.6 |
| C4-C5-O7 | 110.1 |
| O6-C5-O7 | 124.2 |
| C5-O7-C8 | 116.1 |
| O7-C8-S9 | 111.2 |
| C8-S9-C10 | 104.1 |
| C8-S9-O11 | 105.0 |
| C8-S9-O12 | 108.5 |
| C10-S9-O11 | 109.2 |
| C10-S9-O12 | 108.2 |
| O11-S9-O12 | 120.7 |